Bond lengths and angles, computed (gas phase, atoms numbered as in the SMILES, hydrogens last)

**COc1cncc(B(O)O)n1**

bond	length (Å)
C1-O2	1.427
O2-C3	1.343
C3:C4	1.411
C4:N5	1.316
N5:C6	1.348
C6:C7	1.384
C7-B8	1.569
B8-O9	1.366
B8-O10	1.359
C7:N11	1.359
N11:C3	1.310
C1-H12	1.088
C1-H13	1.084
C1-H14	1.088
C4-H15	1.082
C6-H16	1.080
O9-H17	0.957
O10-H18	0.958

angle	value (degrees)
C1-O2-C3	115.6
O2-C3-C4	116.5
O2-C3-N11	120.7
C4-C3-N11	122.7
C3-C4-N5	121.3
C4-N5-C6	116.3
N5-C6-C7	122.7
C6-C7-B8	121.3
C6-C7-N11	120.5
B8-C7-N11	118.2
C7-B8-O9	116.7
C7-B8-O10	118.5
O9-B8-O10	124.9
C7-N11-C3	116.5

**COc1cncc([C@H](S)OC[C@H]2CCCC[C@H]2F)c1**

bond	length (Å)
C1-O2	1.419
O2-C3	1.353
C3:C4	1.401
C4:N5	1.326
N5:C6	1.339
C6:C7	1.386
C7-C8	1.508
C8-S9	1.811
C8-O10	1.409
O10-C11	1.422
C11-C12	1.515
C12-C13	1.527
C13-C14	1.525
C14-C15	1.525
C15-C16	1.525
C16-C17	1.513
C17-F18	1.410
C7:C19	1.395
C19:C3	1.387
C17-C12	1.520
C1-H20	1.092
C1-H21	1.084
C1-H22	1.090
C4-H23	1.082
C6-H24	1.083
C8-H25	1.096
S9-H26	1.338
C11-H27	1.094
C11-H28	1.096
C12-H29	1.095
C13-H30	1.092
C13-H31	1.093
C14-H32	1.090
C14-H33	1.094
C15-H34	1.092
C15-H35	1.090
C16-H36	1.094
C16-H37	1.090
C17-H38	1.089
C19-H39	1.080

angle	value (degrees)
C1-O2-C3	116.5
O2-C3-C4	116.1
O2-C3-C19	125.1
C4-C3-C19	118.7
C3-C4-N5	123.3
C4-N5-C6	117.7
N5-C6-C7	123.2
C6-C7-C8	120.8
C6-C7-C19	119.1
C8-C7-C19	120.2
C7-C8-S9	111.5
C7-C8-O10	112.7
S9-C8-O10	108.5
C8-O10-C11	112.8

**COc1cncc([C@H](S)OC[C@@H]2CCCC[C@@H]2F)c1**

bond	length (Å)
C1-O2	1.419
O2-C3	1.353
C3:C4	1.400
C4:N5	1.324
N5:C6	1.341
C6:C7	1.388
C7-C8	1.519
C8-S9	1.825
C8-O10	1.407
O10-C11	1.420
C11-C12	1.515
C12-C13	1.527
C13-C14	1.525
C14-C15	1.524
C15-C16	1.525
C16-C17	1.513
C17-F18	1.411
C7:C19	1.399
C19:C3	1.386
C17-C12	1.519
C1-H20	1.089
C1-H21	1.091
C1-H22	1.084
C4-H23	1.082
C6-H24	1.080
C8-H25	1.090
S9-H26	1.338
C11-H27	1.093
C11-H28	1.094
C12-H29	1.095
C13-H30	1.091
C13-H31	1.093
C14-H32	1.090
C14-H33	1.094
C15-H34	1.092
C15-H35	1.090
C16-H36	1.090
C16-H37	1.094
C17-H38	1.089
C19-H39	1.079

angle	value (degrees)
C1-O2-C3	116.5
O2-C3-C4	116.0
O2-C3-C19	125.3
C4-C3-C19	118.7
C3-C4-N5	123.2
C4-N5-C6	118.0
N5-C6-C7	123.3
C6-C7-C8	122.8
C6-C7-C19	118.5
C8-C7-C19	118.7
C7-C8-S9	114.2
C7-C8-O10	112.8
S9-C8-O10	113.2
C8-O10-C11	115.8